Relaxed molecules: computed positions (Å); atoms in the order of the SMILES, hydrogens last

# FC(F)(F)Oc1ccc(CCl)[nH]1

atom x y z
F1 1.210 -0.176 3.178
C2 1.293 0.946 2.471
F3 0.104 1.543 2.531
F4 2.192 1.732 3.026
O5 1.685 0.721 1.193
C6 0.814 -0.022 0.430
C7 0.628 -1.371 0.339
C8 -0.350 -1.558 -0.680
C9 -0.711 -0.321 -1.155
C10 -1.699 0.052 -2.186
Cl11 -0.953 1.011 -3.517
N12 0.003 0.620 -0.457
H13 1.126 -2.121 0.926
H14 -0.748 -2.497 -1.023
H15 -2.122 -0.841 -2.633
H16 -2.498 0.675 -1.796
H17 0.026 1.605 -0.648

# C=C/C=C(/C(=O)CC#N)C1CC1

atom x y z
C1 -1.443 -0.160 -2.996
C2 -1.325 -0.276 -1.666
C3 -0.298 0.428 -0.926
C4 -0.097 0.358 0.409
C5 0.897 1.246 1.057
O6 0.940 1.379 2.262
C7 1.879 2.063 0.202
C8 2.718 1.239 -0.663
N9 3.376 0.575 -1.344
C10 -0.872 -0.517 1.328
C11 -0.136 -1.541 2.145
C12 -1.042 -1.985 1.035
H13 -0.761 0.457 -3.566
H14 -2.218 -0.680 -3.539
H15 -2.015 -0.896 -1.113
H16 0.334 1.073 -1.526
H17 1.333 2.778 -0.414
H18 2.507 2.616 0.896
H19 -1.691 -0.028 1.839
H20 -0.453 -1.688 3.165
H21 0.928 -1.629 1.981
H22 -1.984 -2.444 1.292
H23 -0.574 -2.369 0.141